Vibrations (calculated, isolated molecules, harmonic)

C#C[C@@H]1[C@H](NC(C)=O)[N@@]1P(C)C, C8H13N2OP

Frequencies (harmonic, cm-1): 40, 45, 60, 69, 85, 90, 131, 180, 188, 197, 224, 259, 293, 328, 334, 397, 463, 476, 502, 598, 615, 639, 650, 665, 698, 734, 783, 826, 840, 865, 896, 916, 964, 972, 1002, 1025, 1060, 1079, 1131, 1182, 1277, 1283, 1314, 1330, 1368, 1399, 1432, 1457, 1466, 1468, 1479, 1481, 1496, 1545, 1755, 2176, 3029, 3032, 3056, 3124, 3125, 3128, 3130, 3132, 3132, 3163, 3167, 3461, 3613
Zero-point energy: 523.5 kJ/mol
Entropy at 298.15 K (vibrations below 60 cm^-1 counted as 60): 514.0 J/(mol K)
Rotational constants (GHz): 0.949, 0.640, 0.421

C#C[C@@H]1[C@H](NC(C)=O)[N@]1P(C)C, C8H13N2OP

Frequencies (harmonic, cm-1): 33, 56, 68, 73, 90, 101, 143, 190, 194, 204, 226, 239, 297, 310, 342, 407, 492, 534, 564, 592, 606, 627, 643, 664, 689, 698, 731, 830, 835, 865, 888, 915, 962, 974, 1000, 1040, 1054, 1061, 1126, 1200, 1277, 1304, 1311, 1326, 1358, 1389, 1413, 1457, 1467, 1470, 1478, 1486, 1495, 1539, 1757, 2169, 3029, 3031, 3054, 3123, 3124, 3128, 3130, 3133, 3162, 3168, 3191, 3459, 3604
Zero-point energy: 523.9 kJ/mol
Entropy at 298.15 K (vibrations below 60 cm^-1 counted as 60): 507.4 J/(mol K)
Rotational constants (GHz): 1.010, 0.727, 0.535